Computed bonds broken and formed (isolated molecules, 298.15 K, bond dissociation enthalpies in kJ/mol, ±1.9 kJ/mol)

OC(CF)CF + [H][H] → CF + OCCF
Broken: C-C in OC(CF)CF 367.6, H-H in [H][H] 435.4
Formed: C-H in CF 422.7, C-H in OCCF 399.0
ΔH = 803.0 - 821.7 = -18.7 kJ/mol

OC(CF)CS + OO → OC(O)(CF)CS + O
Broken: C-H in OC(CF)CS 387.9, O-O in OO 209.5
Formed: C-O in OC(O)(CF)CS 412.7, H-O in O 496.4
ΔH = 597.4 - 909.1 = -311.7 kJ/mol

C#CCC(=NC)OC + CCl → C#CCC(=NCC)OC + Cl
Broken: C-H in C#CCC(=NC)OC 373.7, C-Cl in CCl 349.7
Formed: C-C in C#CCC(=NCC)OC 332.5, H-Cl in Cl 431.1
ΔH = 723.4 - 763.6 = -40.2 kJ/mol